## Conformers of Nc1cccc(CO)c1 (computed, gas phase, atoms numbered as in the SMILES, hydrogens last, from a machine-learned potential, ±0.004 eV)

conformer	shape	ΔE (eV)
1	H10-N1-C2-C3 28°; C5-C6-C7-O8 -134°; C6-C7-O8-H17 55°	0.000
2	H10-N1-C2-C3 -155°; C5-C6-C7-O8 163°; C6-C7-O8-H17 172°	0.042
3	H10-N1-C2-C3 -27°; C5-C6-C7-O8 10°; C6-C7-O8-H17 -177°	0.063